**Calculated electron affinities of radicals (gas phase, 298.15 K, ±2 kJ/mol)**

radical: anion; electron affinity (kJ/mol)
CC(C)(C)CC([NH])CS: CC(C)(C)CC([NH-])CS; 133
CC(C)(C)CC(N)C[S]: CC(C)(C)CC(N)C[S-]; 221